**Conformers (computed, gas phase, atoms numbered as in the SMILES, hydrogens last, ±0.4 kJ/mol)**

**N#Cc1ccc(C/C(O)=C/F)cc1**

conformer,shape,relative energy (kJ/mol)
1,C5-C6-C7-C8 89°; C6-C7-C8-O9 180°; C7-C8-O9-H18 180°,0.00
2,C5-C6-C7-C8 -92°; C6-C7-C8-O9 -65°; C7-C8-O9-H18 177°,0.47
3,C5-C6-C7-C8 -119°; C6-C7-C8-O9 58°; C7-C8-O9-H18 -20°,14.85
4,C5-C6-C7-C8 90°; C6-C7-C8-O9 180°; C7-C8-O9-H18 1°,19.48

**N#Cc1ccc(C/C(O)=C\F)cc1**

conformer,shape,relative energy (kJ/mol)
1,C5-C6-C7-C8 -72°; C6-C7-C8-O9 -59°; C7-C8-O9-H18 39°,0.00
2,C5-C6-C7-C8 -88°; C6-C7-C8-O9 -72°; C7-C8-O9-H18 173°,0.03

**NC(=O)/C=C(/O)CB(O)O**

conformer,shape,relative energy (kJ/mol)
1,H11-N1-C2-O3 3°; N1-C2-C4-C5 164°; C4-C5-O6-H14 -178°; C4-C5-C7-B8 88°; C5-C7-B8-O9 102°; hydrogen bond O10-H···O3 1.78 Å,0.00
2,H11-N1-C2-O3 167°; N1-C2-C4-C5 165°; C4-C5-O6-H14 -4°; C4-C5-C7-B8 85°; C5-C7-B8-O9 107°; hydrogen bond O10-H···O3 1.77 Å,3.50
3,H11-N1-C2-O3 169°; N1-C2-C4-C5 166°; C4-C5-O6-H14 -4°; C4-C5-C7-B8 87°; C5-C7-B8-O9 101°; hydrogen bond O10-H···O3 1.81 Å,13.44

**NC(=O)/C=C(/O)CC(F)F**

conformer,shape,relative energy (kJ/mol)
1,H11-N1-C2-O3 168°; N1-C2-C4-C5 169°; C4-C5-O6-H14 -166°; C4-C5-C7-C8 95°; C5-C7-C8-F9 176°,0.00
2,H11-N1-C2-O3 9°; N1-C2-C4-C5 172°; C4-C5-O6-H14 -3°; C4-C5-C7-C8 81°; C5-C7-C8-F9 176°,1.82
3,H11-N1-C2-O3 -168°; N1-C2-C4-C5 -177°; C4-C5-O6-H14 -169°; C4-C5-C7-C8 125°; C5-C7-C8-F9 -53°,3.77
4,H11-N1-C2-O3 -10°; N1-C2-C4-C5 -172°; C4-C5-O6-H14 -1°; C4-C5-C7-C8 120°; C5-C7-C8-F9 179°,7.17

**NC(=O)/C=C(\O)CC(N)=O**

conformer,shape,relative energy (kJ/mol)
1,H11-N1-C2-O3 -3°; N1-C2-C4-C5 180°; C4-C5-O6-H14 0°; C4-C5-C7-C8 -109°; C5-C7-C8-N9 -49°; hydrogen bond O6-H···O3 1.63 Å,0.00
2,H11-N1-C2-O3 6°; N1-C2-C4-C5 -180°; C4-C5-O6-H14 -1°; C4-C5-C7-C8 -27°; C5-C7-C8-N9 -103°; hydrogen bond O6-H···O3 1.65 Å,9.70

**NC(=O)/C=C(/O)CC=O**

conformer,shape,relative energy (kJ/mol)
1,H10-N1-C2-O3 -6°; N1-C2-C4-C5 -178°; C4-C5-O6-H13 -162°; C4-C5-C7-C8 152°; C5-C7-C8-O9 14°; hydrogen bond O6-H···O9 1.80 Å,0.00
2,H10-N1-C2-O3 -2°; N1-C2-C4-C5 180°; C4-C5-O6-H13 179°; C4-C5-C7-C8 -179°; C5-C7-C8-O9 0°; hydrogen bond O6-H···O9 1.75 Å,0.05
3,H10-N1-C2-O3 -167°; N1-C2-C4-C5 179°; C4-C5-O6-H13 -3°; C4-C5-C7-C8 71°; C5-C7-C8-O9 21°,10.10
4,H10-N1-C2-O3 8°; N1-C2-C4-C5 172°; C4-C5-O6-H13 -1°; C4-C5-C7-C8 82°; C5-C7-C8-O9 133°,10.40